A distorted molecule: computed positions (Å), displacements from the relaxed shape (Å), forces (meV/Å, ±9) and work on the way back, half of force times distance (meV); atoms in the order of the SMILES, hydrogens last

C1=C[C@@H]2C(=C1)C=C[C@@H]2[C@H]1CO1:

atom  x (Å)   y (Å)   z (Å)   dx (Å)  dy (Å)  dz (Å)  Fx (meV/Å)  Fy (meV/Å)  Fz (meV/Å)  work (meV)
C1    -2.416  -0.982  -0.585  -0.032  0.016   0.041   -891        -2113       -1750       39
C2    -1.358  -1.490  0.057   -0.004  0.005   -0.039  1025        -634        1712        37
C3    -0.691  -0.379  0.845   0.016   -0.015  0.013   -1095       833         -2660       32
C4    -1.432  0.831   0.249   -0.013  -0.015  -0.047  2200        687         1778        61
C5    -2.396  0.442   -0.542  0.023   -0.024  -0.011  -3250       1997        -2265       49
C6    -0.604  1.998   0.465   -0.028  -0.006  -0.074  1517        -370        836         51
C7    0.646   1.601   0.854   -0.021  0.027   0.020   688         94          -786        14
C8    0.752   0.068   0.702   -0.028  0.007   -0.040  815         -51         1962        51
C9    1.338   -0.358  -0.604  -0.035  -0.019  -0.021  1364        -159        -322        19
C10   2.801   -0.568  -0.742  -0.005  -0.001  -0.002  -1236       -540        2675        -1
O11   1.938   -1.725  -0.666  0.048   -0.059  -0.004  -818        1655        -188        68
H12   -3.110  -1.592  -1.212  -0.028  -0.008  -0.005  551         682         752         12
H13   -1.086  -2.522  0.275   0.024   0.015   0.049   -373        174         -467        15
H14   -0.951  -0.468  1.862   0.001   0.001   -0.035  -282        -201        1400        25
H15   -3.087  1.132   -1.154  -0.015  0.025   -0.052  1225        -1286       1041        52
H16   -0.838  3.023   0.373   0.039   -0.013  -0.078  -624        793         -175        10
H17   1.577   2.231   1.099   0.062   0.021   0.054   -1817       -901        -461        78
H18   1.329   -0.309  1.574   -0.067  0.061   0.042   103         -118        -811        24
H19   0.758   0.043   -1.470  -0.041  0.077   -0.017  548         -902        439         50
H20   3.251   -0.432  -1.650  -0.020  -0.003  0.057   999         316         -2233       74
H21   3.480   -0.453  0.126   0.026   0.003   0.005   -648        44          -479        10

Sum of the work: 770 meV. Energy above the relaxed shape: 776 meV